**Computed acidities (isolated molecules, 298.15 K, ±0.6 kcal/mol)**

CCC(CN)NC(=O)c1ccccc1

ion formed,atom,deprotonation enthalpy (kcal/mol)
CCC(CN)[N-]C(=O)c1ccccc1,N,349.7

CCC(Cl)NC(=O)c1ccccc1

ion formed,atom,deprotonation enthalpy (kcal/mol)
CCC(Cl)[N-]C(=O)c1ccccc1,N,341.3

CCC(F)NC(=O)c1ccccc1

ion formed,atom,deprotonation enthalpy (kcal/mol)
CCC(F)[N-]C(=O)c1ccccc1,N,345.1

CCC(NC(=O)c1ccccc1)C(=O)O

ion formed,atom,deprotonation enthalpy (kcal/mol)
CCC(NC(=O)c1ccccc1)C(=O)[O-],O,329.8
CCC([N-]C(=O)c1ccccc1)C(=O)O,N,333.2
CC[C-](NC(=O)c1ccccc1)C(=O)O,C,356.2